**Computed tautomeric equilibria (gas phase, 298.15 K, ±0.013 to 0.03 eV)**

tautomer A: tautomer B, ΔH (A to B) (eV), ΔG (A to B) (eV), B at equilibrium (%)
CNCC(N)=O: CNC=C(N)O, 1.023, 1.023, <1
CNCC(N)=O: CNCC(=N)O, 0.529, 0.549, <1
CC1CCC(=O)C(c2ccccc2)C1: CC1CC=C(O)C(c2ccccc2)C1, 0.371, 0.374, <1
CC1CCC(=O)C(c2ccccc2)C1: CC1CCC(O)=C(c2ccccc2)C1, 0.221, 0.227, <1
O=C(c1ncccn1)C1CCCCN1: OC(=C1CCCCN1)c1ncccn1, -0.217, -0.203, >99
O=C(c1ncccn1)C1CCCCN1: O=C(C1=NCCCC1)C1N=CC=CN1, 0.855, 0.831, <1
O=C(c1ncccn1)C1CCCCN1: OC(C1=NCCCC1)=C1N=CC=CN1, 0.313, 0.325, <1
NC(=O)C1CCCOC1: N=C(O)C1CCCOC1, 0.562, 0.578, <1
NC(=O)C1CCCOC1: NC(O)=C1CCCOC1, 1.120, 1.098, <1
COCCC=NO: COCCCN=O, 0.666, 0.658, <1
C=COC(=O)CP(C)C: C=COC(O)=CP(C)C, 0.943, 0.921, <1
COCC=NOC(C)=O: C=C(O)ON=CCOC, 0.997, 1.009, <1
CN(C)C1CC(N(C)C)C(=O)O1: CN(C)C1=C(O)OC(N(C)C)C1, 0.914, 0.890, <1
O=C(O)C1CCCSC1: OC(O)=C1CCCSC1, 1.104, 1.077, <1
C#Cc1cnc(C(N)=O)cn1: C#Cc1cnc(C(=N)O)cn1, 0.518, 0.543, <1
CSc1ccnc(Cc2ccccc2)n1: CSC1=NC(=Cc2ccccc2)NC=C1, 0.753, 0.743, <1
CSc1ccnc(Cc2ccccc2)n1: CSC1=CC=NC(=Cc2ccccc2)N1, 0.997, 0.978, <1
NC=CC=CC(=O)O: N=CC=CC=C(O)O, 1.020, 1.009, <1
NC=CC=CC(=O)O: N=CC=CCC(=O)O, 0.183, 0.241, <1
NC=CC=CC(=O)O: N=CCC=CC(=O)O, 0.287, 0.267, <1